Relaxed molecules, calculated positions (Å). Atoms in the order of the SMILES, hydrogens last

CC(=O)ONC(=O)Nc1ccco1

atom,x (Å),y (Å),z (Å)
C1,-2.767,-2.640,0.607
C2,-1.933,-1.805,1.523
O3,-1.371,-2.162,2.519
O4,-1.885,-0.513,1.075
N5,-1.081,0.329,1.894
C6,0.129,0.716,1.275
O7,1.044,1.124,1.950
N8,0.112,0.662,-0.084
C9,1.162,1.112,-0.869
C10,2.359,1.694,-0.618
C11,2.948,1.892,-1.914
C12,2.070,1.420,-2.824
O13,0.954,0.928,-2.192
H14,-2.160,-2.933,-0.249
H15,-3.087,-3.531,1.136
H16,-3.622,-2.077,0.245
H17,-0.876,-0.178,2.752
H18,-0.715,0.336,-0.553
H19,2.751,1.939,0.349
H20,3.905,2.333,-2.126
H21,2.062,1.354,-3.894

CN(C)/C(=C\CF)C1CC1

atom,x (Å),y (Å),z (Å)
C1,-1.399,1.369,-0.885
N2,-0.720,0.089,-0.982
C3,-0.164,-0.106,-2.314
C4,0.186,-0.219,0.070
C5,0.486,-1.499,0.337
C6,-0.175,-2.658,-0.315
F7,-0.461,-3.625,0.650
C8,0.783,0.918,0.818
C9,1.411,0.733,2.167
C10,0.095,1.444,2.056
H11,-0.734,2.228,-1.052
H12,-2.182,1.398,-1.640
H13,-1.861,1.475,0.093
H14,0.601,0.644,-2.559
H15,0.286,-1.091,-2.397
H16,-0.965,-0.029,-3.049
H17,1.251,-1.729,1.064
H18,-1.111,-2.356,-0.782
H19,0.462,-3.145,-1.055
H20,1.234,1.680,0.193
H21,2.289,1.320,2.387
H22,1.403,-0.254,2.599
H23,0.066,2.512,2.207
H24,-0.779,0.904,2.389